**Computed vibrations (isolated molecules, harmonic)**

CSC[C@H](N=O)[N+](=O)[O-], C3H6N2O3S

Frequencies (harmonic, cm-1): 50, 57, 73, 102, 168, 191, 220, 246, 309, 353, 478, 553, 690, 695, 730, 794, 858, 918, 960, 984, 1036, 1077, 1184, 1236, 1298, 1333, 1369, 1401, 1450, 1473, 1497, 1602, 1622, 3055, 3069, 3130, 3143, 3151, 3155
Zero-point energy: 65.3 kcal/mol
Entropy at 298.15 K (vibrations below 60 cm^-1 counted as 60): 423.2 J/(mol K)
Rotational constants (GHz): 1.838, 1.115, 0.810

CSC[C@H]([SiH3])N=O, C3H9NOSSi

Frequencies (harmonic, cm-1): 62, 90, 102, 125, 185, 196, 236, 260, 319, 361, 558, 606, 680, 702, 747, 796, 826, 914, 933, 959, 961, 978, 1020, 1069, 1110, 1214, 1281, 1333, 1364, 1451, 1476, 1490, 1569, 2264, 2275, 2285, 3040, 3058, 3062, 3115, 3128, 3148
Zero-point energy: 73.4 kcal/mol
Entropy at 298.15 K (vibrations below 60 cm^-1 counted as 60): 409.4 J/(mol K)
Rotational constants (GHz): 2.839, 1.114, 0.877